## Calculated conformers (isolated molecules, atoms numbered as in the SMILES, hydrogens last, ±0.4 kJ/mol)

### CN(C)CC(O)(O)Cl

| conformer | shape | relative energy (kJ/mol) |
| --- | --- | --- |
| 1 | C1-N2-C4-C5 99°; N2-C4-C5-O6 37°; C4-C5-O6-H17 -32°; C4-C5-O7-H18 -178°; hydrogen bond O6-H···N2 2.01 Å | 0.0 |
| 2 | C1-N2-C4-C5 -149°; N2-C4-C5-O6 -83°; C4-C5-O6-H17 170°; C4-C5-O7-H18 -28°; hydrogen bond O7-H···N2 2.01 Å | 1.0 |
| 3 | C1-N2-C4-C5 68°; N2-C4-C5-O6 -63°; C4-C5-O6-H17 -167°; C4-C5-O7-H18 167° | 23.2 |
| 4 | C1-N2-C4-C5 90°; N2-C4-C5-O6 176°; C4-C5-O6-H17 68°; C4-C5-O7-H18 176° | 26.0 |

### C[S@](=O)/C=N\OC(=O)CCCl

| conformer | shape | relative energy (kJ/mol) |
| --- | --- | --- |
| 1 | C1-S2-C4-N5 -77°; C4-N5-O6-C7 166°; N5-O6-C7-O8 -4°; O6-C7-C9-C10 122°; C7-C9-C10-Cl11 -66° | 0.0 |
| 2 | C1-S2-C4-N5 -81°; C4-N5-O6-C7 174°; N5-O6-C7-O8 -4°; O6-C7-C9-C10 37°; C7-C9-C10-Cl11 61° | 1.1 |
| 3 | C1-S2-C4-N5 -79°; C4-N5-O6-C7 -175°; N5-O6-C7-O8 0°; O6-C7-C9-C10 177°; C7-C9-C10-Cl11 -180° | 2.7 |
| 4 | C1-S2-C4-N5 -77°; C4-N5-O6-C7 -177°; N5-O6-C7-O8 -174°; O6-C7-C9-C10 168°; C7-C9-C10-Cl11 -74° | 3.7 |

### COc1ccc([C@H](O)/C=C/O)cc1

| conformer | shape | relative energy (kJ/mol) |
| --- | --- | --- |
| 1 | C1-O2-C3-C4 1°; C5-C6-C7-O8 6°; C6-C7-O8-H20 -171°; C6-C7-C9-C10 -124°; C9-C10-O11-H23 0° | 0.0 |
| 2 | C1-O2-C3-C4 -179°; C5-C6-C7-O8 26°; C6-C7-O8-H20 -168°; C6-C7-C9-C10 -124°; C9-C10-O11-H23 -1° | 1.2 |
| 3 | C1-O2-C3-C4 0°; C5-C6-C7-O8 -135°; C6-C7-O8-H20 56°; C6-C7-C9-C10 -8°; C9-C10-O11-H23 -2° | 2.2 |
| 4 | C1-O2-C3-C4 -179°; C5-C6-C7-O8 -140°; C6-C7-O8-H20 56°; C6-C7-C9-C10 -5°; C9-C10-O11-H23 -1° | 2.3 |
| 5 | C1-O2-C3-C4 -179°; C5-C6-C7-O8 -138°; C6-C7-O8-H20 47°; C6-C7-C9-C10 -122°; C9-C10-O11-H23 1° | 3.2 |

### CCc1cc2cccc([N+](=O)[O-])c2[nH]1

| conformer | shape | relative energy (kJ/mol) |
| --- | --- | --- |
| 1 | C1-C2-C3-C4 0°; C8-C9-N10-O11 0°; hydrogen bond N14-H···O12 2.15 Å | 0.0 |
| 2 | C1-C2-C3-C4 -115°; C8-C9-N10-O11 180°; hydrogen bond N14-H···O11 2.15 Å | 0.6 |